# Geometry, calculated (gas phase, Å, at the energy minimum)

## CCc1cc(F)nnc1[C@@](N)(F)C(F)(F)F, C8H8F5N3

24
CCc1cc(F)nnc1[C@@](N)(F)C(F)(F)F C8H8F5N3
N 1.5297 1.0108 -2.2935
C -0.6250 -0.0325 -2.1748
F 0.7914 -2.1461 1.3142
H -1.3601 -1.2847 0.8340
H -1.4955 -0.3682 -2.7198
C 1.0399 0.2342 1.2299
N 1.6420 0.8746 -0.9752
H -2.2724 1.0542 0.9591
C 0.6834 0.3130 -0.2511
C -1.6872 -0.7674 -0.0596
C -0.5215 -0.1772 -0.8064
H -2.1523 -1.5056 -0.7142
C 0.4331 0.5630 -2.8463
H 2.4449 1.6015 0.8212
F 1.9477 -1.2051 2.8702
F -0.1239 0.2907 1.9857
F 2.7462 -1.3605 0.8744
H -3.0787 0.8110 -0.5932
F 0.3547 0.7058 -4.1615
C -2.7123 0.3085 0.3015
N 1.8890 1.2893 1.6052
C 1.6360 -1.1477 1.5746
H -3.5621 -0.1410 0.8115
H 2.4530 1.0796 2.4141

Rotational constants (GHz): 0.819, 0.403, 0.333

## C[P@@](CCN)c1ncnc2cnccc12, C10H13N4P

28
C[P@@](CCN)c1ncnc2cnccc12 C10H13N4P
N -0.8818 0.1790 -2.1239
H 1.5070 -3.9338 -1.8593
C -0.8489 -0.9768 -2.8440
C 1.5675 -3.0467 -1.2408
C -0.9041 0.3233 2.1969
H -1.7519 0.1315 2.8639
C -0.0809 0.2749 -1.0822
N 2.4161 -3.0430 -0.2411
N -0.1136 -2.0350 -2.6216
P -0.0647 1.8376 -0.0951
H -1.5185 -1.0099 -3.6934
C 2.4845 -1.9207 0.5273
N 0.3007 0.7540 2.9019
C 0.7969 -0.8018 -0.7440
H -1.5974 2.2917 1.6837
H -2.2352 1.0155 0.6547
H 1.8034 0.0541 0.9842
C -1.3365 1.3599 1.1716
H 3.2018 -1.9576 1.3354
C 0.7256 -1.9480 -1.5531
H 0.5472 0.0829 3.6172
H -0.6188 3.1216 -2.0692
H 0.1339 1.6339 3.3741
H -2.0760 2.3697 -1.4060
C 1.7191 -0.8014 0.3270
H -0.6790 -0.6202 1.6965
H -1.3513 3.7947 -0.6103
C -1.1450 2.8704 -1.1504

Rotational constants (GHz): 0.770, 0.483, 0.336